**Calculated interaction energies (isolated molecules, molecules kept rigid in the shapes that they have in contact, zero with the same shapes far apart, from a machine-learned potential, ±0.1 kcal/mol)**

O=CC[C@@H](O)[SiH3] and water (O), H···O

| distance (Å) | interaction energy (kcal/mol) |
| --- | --- |
| 1.52 | -2.2 |
| 1.72 | -5.8 |
| 1.92 | -6.6 |
| 2.12 | -6.2 |
| 2.32 | -5.4 |
| 2.62 | -4.2 |
| 2.92 | -3.2 |
| 3.42 | -2.1 |
| 3.92 | -1.5 |
| 4.92 | -0.8 |
| 5.92 | -0.4 |
| 7.92 | -0.2 |

acetylene (C#C) and dimethyl sulfoxide (CS(C)=O), C···S

| distance (Å) | interaction energy (kcal/mol) |
| --- | --- |
| 3.45 | -2.6 |
| 3.65 | -4.8 |
| 3.85 | -5.3 |
| 4.05 | -5.0 |
| 4.25 | -4.5 |
| 4.55 | -3.5 |
| 4.85 | -2.6 |
| 5.35 | -1.7 |
| 5.85 | -1.1 |
| 6.85 | -0.5 |
| 7.85 | -0.3 |
| 9.85 | -0.1 |

F[C@@H]1CCCO1 and formamide (NC=O), O···H

| distance (Å) | interaction energy (kcal/mol) |
| --- | --- |
| 1.54 | -2.9 |
| 1.74 | -7.7 |
| 1.94 | -8.7 |
| 2.14 | -8.2 |
| 2.34 | -7.1 |
| 2.64 | -5.4 |
| 2.94 | -4.0 |
| 3.44 | -2.5 |
| 3.94 | -1.6 |
| 4.94 | -0.8 |
| 5.94 | -0.4 |
| 7.94 | -0.2 |

C[C@@H](O)C(F)F and bromomethane (CBr), H···Br

| distance (Å) | interaction energy (kcal/mol) |
| --- | --- |
| 2.20 | -1.5 |
| 2.40 | -3.9 |
| 2.60 | -4.4 |
| 2.80 | -4.1 |
| 3.00 | -3.6 |
| 3.30 | -2.7 |
| 3.60 | -2.0 |
| 4.10 | -1.2 |
| 4.60 | -0.8 |
| 5.60 | -0.3 |
| 6.60 | -0.2 |
| 8.60 | -0.1 |

dimethylamine (CNC) and uracil (O=c1cc[nH]c(=O)[nH]1), N···H

| distance (Å) | interaction energy (kcal/mol) |
| --- | --- |
| 1.45 | -5.4 |
| 1.65 | -11.4 |
| 1.85 | -12.8 |
| 2.05 | -12.1 |
| 2.25 | -10.6 |
| 2.55 | -8.1 |
| 2.85 | -6.0 |
| 3.35 | -3.5 |
| 3.85 | -2.1 |
| 4.85 | -0.9 |
| 5.85 | -0.4 |
| 7.85 | -0.1 |

C=C(Br)C1CC1 and hydrogen fluoride (F), Br···H

| distance (Å) | interaction energy (kcal/mol) |
| --- | --- |
| 2.03 | -2.4 |
| 2.23 | -4.5 |
| 2.43 | -5.0 |
| 2.63 | -4.7 |
| 2.83 | -4.2 |
| 3.13 | -3.3 |
| 3.43 | -2.5 |
| 3.93 | -1.5 |
| 4.43 | -0.9 |
| 5.43 | -0.3 |
| 6.43 | -0.1 |
| 8.43 | 0.0 |